**Bond strengths, calculated (gas phase, 298.15 K, machine-learned potential, ±0.6 kcal/mol)**

CC(=O)N(C)Cc1ccccc1:

bond: radicals formed | bond dissociation enthalpy (kcal/mol)
- C-H: CC(=O)N(C)Cc1cc[c]cc1 + [H] | 112.7
- C-H: CC(=O)N(C)Cc1c[c]ccc1 + [H] | 112.5
- C-H: CC(=O)N(C)Cc1[c]cccc1 + [H] | 112.4
- C-H: [CH2]C(=O)N(C)Cc1ccccc1 + [H] | 99.0
- C-C: [CH2]N(C)C(C)=O + [c]1ccccc1 | 94.9
- C-H: [CH2]N(Cc1ccccc1)C(C)=O + [H] | 92.4
- C-N: C[C]=O + C[N]Cc1ccccc1 | 91.4
- C-N: CC(=O)[N]Cc1ccccc1 + [CH3] | 89.8
- C-C: [CH3] + CN([C]=O)Cc1ccccc1 | 86.1
- C-H: CC(=O)N(C)[CH]c1ccccc1 + [H] | 85.1
- C-N: C[N]C(C)=O + [CH2]c1ccccc1 | 77.9

CC(=O)NCC(=O)N(C)CB(O)O:

- B-O: CC(=O)NCC(=O)N(C)C[B]O + [OH] | 152.7
- O-H: CC(=O)NCC(=O)N(C)CB([O])O + [H] | 114.1
- N-H: CC(=O)[N]CC(=O)N(C)CB(O)O + [H] | 109.6
- C-H: [CH2]C(=O)NCC(=O)N(C)CB(O)O + [H] | 98.7
- C-B: [CH2]N(C)C(=O)CNC(C)=O + O[B]O | 97.8
- C-N: C[C]=O + CN(CB(O)O)C(=O)C[NH] | 97.7
- C-N: CC(=O)NC[C]=O + C[N]CB(O)O | 94.2
- C-N: CC([NH])=O + [CH2]C(=O)N(C)CB(O)O | 93.9
- C-H: [CH2]N(CB(O)O)C(=O)CNC(C)=O + [H] | 92.8
- C-C: [CH3] + CN(CB(O)O)C(=O)CN[C]=O | 89.3
- C-N: C[N]C(=O)CNC(C)=O + [CH2]B(O)O | 88.6
- C-H: CC(=O)NCC(=O)N(C)[CH]B(O)O + [H] | 88.0
- C-N: CC(=O)NCC(=O)[N]CB(O)O + [CH3] | 87.2
- C-H: CC(=O)N[CH]C(=O)N(C)CB(O)O + [H] | 84.1
- C-C: [CH2]NC(C)=O + CN([C]=O)CB(O)O | 82.8

CC(=O)NCC(=O)N(C)CBr:

- N-H: CC(=O)[N]CC(=O)N(C)CBr + [H] | 109.8
- C-H: [CH2]C(=O)NCC(=O)N(C)CBr + [H] | 98.5
- C-N: C[C]=O + CN(CBr)C(=O)C[NH] | 97.5
- C-H: CC(=O)NCC(=O)N(C)[CH]Br + [H] | 96.8
- C-H: [CH2]N(CBr)C(=O)CNC(C)=O + [H] | 95.4
- C-N: CC(=O)NC[C]=O + C[N]CBr | 94.9
- C-N: CC([NH])=O + [CH2]C(=O)N(C)CBr | 93.6
- C-N: CC(=O)NCC(=O)[N]CBr + [CH3] | 93.0
- C-N: C[N]C(=O)CNC(C)=O + [CH2]Br | 92.0
- C-C: [CH3] + CN(CBr)C(=O)CN[C]=O | 89.4
- C-H: CC(=O)N[CH]C(=O)N(C)CBr + [H] | 84.1
- C-C: [CH2]NC(C)=O + CN([C]=O)CBr | 82.1
- C-Br: [CH2]N(C)C(=O)CNC(C)=O + [Br] | 64.2

CC(=O)NCC(=O)N(C)CC(C)(C)C:

- N-H: CC(=O)[N]CC(=O)N(C)CC(C)(C)C + [H] | 109.5
- C-H: [CH2]C(C)(C)CN(C)C(=O)CNC(C)=O + [H] | 101.8
- C-H: [CH2]C(=O)NCC(=O)N(C)CC(C)(C)C + [H] | 98.4
- C-N: C[C]=O + CN(CC(C)(C)C)C(=O)C[NH] | 98.0
- C-H: CC(=O)NCC(=O)N(C)[CH]C(C)(C)C + [H] | 97.0
- C-N: CC([NH])=O + [CH2]C(=O)N(C)CC(C)(C)C | 94.8
- C-N: CC(=O)NC[C]=O + C[N]CC(C)(C)C | 93.2
- C-H: [CH2]N(CC(C)(C)C)C(=O)CNC(C)=O + [H] | 92.4
- C-N: C[N]C(=O)CNC(C)=O + [CH2]C(C)(C)C | 91.9
- C-C: [CH3] + CN(CC(C)(C)C)C(=O)CN[C]=O | 89.1
- C-N: CC(=O)NCC(=O)[N]CC(C)(C)C + [CH3] | 88.9
- C-C: C[C](C)CN(C)C(=O)CNC(C)=O + [CH3] | 86.7
- C-H: CC(=O)N[CH]C(=O)N(C)CC(C)(C)C + [H] | 84.7
- C-C: [CH2]NC(C)=O + CN([C]=O)CC(C)(C)C | 81.4
- C-C: [CH2]N(C)C(=O)CNC(C)=O + C[C](C)C | 79.5

CC(=O)NCC(=O)N(C)CC(F)(F)F:

- C-F: CC(=O)NCC(=O)N(C)C[C](F)F + [F] | 127.2
- N-H: CC(=O)[N]CC(=O)N(C)CC(F)(F)F + [H] | 109.4
- C-H: [CH2]C(=O)NCC(=O)N(C)CC(F)(F)F + [H] | 98.5
- C-N: C[C]=O + CN(CC(F)(F)F)C(=O)C[NH] | 97.8
- C-H: [CH2]N(CC(F)(F)F)C(=O)CNC(C)=O + [H] | 95.8
- C-H: CC(=O)NCC(=O)N(C)[CH]C(F)(F)F + [H] | 95.6
- C-N: CC([NH])=O + [CH2]C(=O)N(C)CC(F)(F)F | 94.1
- C-N: CC(=O)NC[C]=O + C[N]CC(F)(F)F | 93.5
- C-N: CC(=O)NCC(=O)[N]CC(F)(F)F + [CH3] | 91.7
- C-N: C[N]C(=O)CNC(C)=O + [CH2]C(F)(F)F | 91.4
- C-C: [CH2]N(C)C(=O)CNC(C)=O + F[C](F)F | 90.7
- C-C: [CH3] + CN(CC(F)(F)F)C(=O)CN[C]=O | 89.4
- C-H: CC(=O)N[CH]C(=O)N(C)CC(F)(F)F + [H] | 84.2
- C-C: [CH2]NC(C)=O + CN([C]=O)CC(F)(F)F | 82.0

CC(=O)NCC(=O)N(C)CC(F)F:

- C-F: CC(=O)NCC(=O)N(C)C[CH]F + [F] | 122.0
- N-H: CC(=O)[N]CC(=O)N(C)CC(F)F + [H] | 109.4
- C-H: CC(=O)NCC(=O)N(C)C[C](F)F + [H] | 102.9
- C-H: [CH2]C(=O)NCC(=O)N(C)CC(F)F + [H] | 98.5
- C-N: C[C]=O + CN(CC(F)F)C(=O)C[NH] | 97.7
- C-H: CC(=O)NCC(=O)N(C)[CH]C(F)F + [H] | 95.7
- C-N: CC(=O)NC[C]=O + C[N]CC(F)F | 94.2
- C-N: CC([NH])=O + [CH2]C(=O)N(C)CC(F)F | 94.1
- C-H: [CH2]N(CC(F)F)C(=O)CNC(C)=O + [H] | 93.8
- C-N: CC(=O)NCC(=O)[N]CC(F)F + [CH3] | 93.4
- C-N: C[N]C(=O)CNC(C)=O + [CH2]C(F)F | 92.6
- C-C: [CH3] + CN(CC(F)F)C(=O)CN[C]=O | 89.3
- C-C: [CH2]N(C)C(=O)CNC(C)=O + F[CH]F | 87.3
- C-H: CC(=O)N[CH]C(=O)N(C)CC(F)F + [H] | 84.4
- C-C: [CH2]NC(C)=O + CN([C]=O)CC(F)F | 82.1